## Enthalpies of homolysis (computed, isolated molecules, 298.15 K, from a machine-learned potential, ±0.5 kcal/mol)

### OB(O)c1ncncn1

bond	radicals formed	enthalpy of homolysis (kcal/mol)
B-O	hydroxyl radical ([OH]) + O[B]c1ncncn1	152.1
C-B	O[B]O + [c]1ncncn1	112.3
O-H	[O]B(O)c1ncncn1 + hydrogen atom ([H])	120.0
C-H	OB(O)c1n[c]ncn1 + hydrogen atom ([H])	107.6

### OB(O)c1ncno1

bond	radicals formed	enthalpy of homolysis (kcal/mol)
B-O	hydroxyl radical ([OH]) + O[B]c1ncno1	152.7
C-B	O[B]O + [c]1ncno1	127.2
O-H	[O]B(O)c1ncno1 + hydrogen atom ([H])	119.1
C-H	OB(O)c1n[c]no1 + hydrogen atom ([H])	119.3

### OB(O)c1ncon1

bond	radicals formed	enthalpy of homolysis (kcal/mol)
B-O	hydroxyl radical ([OH]) + O[B]c1ncon1	147.6
C-B	O[B]O + [c]1ncon1	120.6
O-H	[O]B(O)c1ncon1 + hydrogen atom ([H])	113.2
C-H	OB(O)c1n[c]on1 + hydrogen atom ([H])	113.6

### OB(O)c1nnc[nH]1

bond	radicals formed	enthalpy of homolysis (kcal/mol)
B-O	hydroxyl radical ([OH]) + O[B]c1nnc[nH]1	152.6
C-B	O[B]O + [c]1nnc[nH]1	130.6
O-H	[O]B(O)c1nnc[nH]1 + hydrogen atom ([H])	118.9
C-H	OB(O)c1nn[c][nH]1 + hydrogen atom ([H])	119.1
N-H	OB(O)C1=NN=C[N]1 + hydrogen atom ([H])	108.6

### OB(O)c1nncs1

bond	radicals formed	enthalpy of homolysis (kcal/mol)
B-O	hydroxyl radical ([OH]) + O[B]c1nncs1	147.6
C-B	O[B]O + [c]1nncs1	117.9
O-H	[O]B(O)c1nncs1 + hydrogen atom ([H])	111.9
C-H	OB(O)c1nn[c]s1 + hydrogen atom ([H])	113.9

### OB(O)c1nnncc1NC(F)(F)F

bond	radicals formed	enthalpy of homolysis (kcal/mol)
B-O	hydroxyl radical ([OH]) + O[B]c1nnncc1NC(F)(F)F	154.5
C-B	O[B]O + FC(F)(F)Nc1[c]nnnc1	118.8
C-N	OB(O)c1[c]cnnn1 + [NH]C(F)(F)F	108.5
C-N	[NH]c1cnnnc1B(O)O + F[C](F)F	92.6
C-F	OB(O)c1nnncc1N[C](F)F + fluorine atom ([F])	124.5
O-H	[O]B(O)c1nnncc1NC(F)(F)F + hydrogen atom ([H])	118.4
C-H	OB(O)c1nnn[c]c1NC(F)(F)F + hydrogen atom ([H])	106.9
N-H	OB(O)c1nnncc1[N]C(F)(F)F + hydrogen atom ([H])	104.7